**Electron affinities of radicals (computed, gas phase, 298.15 K, from a machine-learned potential, ±2 kJ/mol)**

radical	anion	electron affinity (kJ/mol)
[O]C(=O)CC(=O)CC(=O)O	O=C([O-])CC(=O)CC(=O)O	421
O=C(O)[CH]C(=O)CC(=O)O	O=C(O)[CH-]C(=O)CC(=O)O	336
[C]#CC(=O)CCC(=O)C1CC1	[C-]#CC(=O)CCC(=O)C1CC1	368
C#CC(=O)[CH]CC(=O)C1CC1	C#CC(=O)[CH-]CC(=O)C1CC1	215
C#CC(=O)C[CH]C(=O)C1CC1	C#CC(=O)C[CH-]C(=O)C1CC1	198
C#CC(=O)CCC(=O)[C]1CC1	C#CC(=O)CCC(=O)[C-]1CC1	185
[C]#CC(=O)CCC(=O)c1ccco1	[C-]#CC(=O)CCC(=O)c1ccco1	361
C#CC(=O)[CH]CC(=O)c1ccco1	C#CC(=O)[CH-]CC(=O)c1ccco1	231
C#CC(=O)C[CH]C(=O)c1ccco1	C#CC(=O)C[CH-]C(=O)c1ccco1	232
[C]#CC(=O)CCC=O	[C-]#CC(=O)CCC=O	374
C#CC(=O)[CH]CC=O	C#CC(=O)[CH-]CC=O	245
C#CC(=O)C[CH]C=O	C#CC(=O)C[CH-]C=O	200
[C]#CCC(=O)CCC(=O)[Si](C)(C)C	[C-]#CCC(=O)CCC(=O)[Si](C)(C)C	348
C#C[CH]C(=O)CCC(=O)[Si](C)(C)C	C#C[CH-]C(=O)CCC(=O)[Si](C)(C)C	245
C#CCC(=O)C[CH]C(=O)[Si](C)(C)C	C#CCC(=O)C[CH-]C(=O)[Si](C)(C)C	252
[C]#CCC(=O)CCC=O	[C-]#CCC(=O)CCC=O	330
C#C[CH]C(=O)CCC=O	C#C[CH-]C(=O)CCC=O	230
C#CCC(=O)[CH]CC=O	C#CCC(=O)[CH-]CC=O	233
C#CCC(=O)C[CH]C=O	C#CCC(=O)C[CH-]C=O	235
C=C(C)C(=O)C[CH]C(=O)C(=O)O	C=C(C)C(=O)C[CH-]C(=O)C(=O)O	308
C=C(C)C(=O)[CH]CC(=O)OC	C=C(C)C(=O)[CH-]CC(=O)OC	196
C=C(C)C(=O)C[CH]C(=O)OC	C=C(C)C(=O)C[CH-]C(=O)OC	199
C=C(C)C(=O)[CH]CC(=O)c1ccc(N)cc1	C=C(C)C(=O)[CH-]CC(=O)c1ccc(N)cc1	224
C=C(C)C(=O)C[CH]C(=O)c1ccc(N)cc1	C=C(C)C(=O)C[CH-]C(=O)c1ccc(N)cc1	223
C=C(C)C(=O)CCC(=O)c1ccc([NH])cc1	C=C(C)C(=O)CCC(=O)c1ccc([NH-])cc1	239
C=C(C)C(=O)[CH]CC=O	C=C(C)C(=O)[CH-]CC=O	223
C=C(C)C(=O)C[CH]C=O	C=C(C)C(=O)C[CH-]C=O	220
C=CC(=O)[CH]CC(=O)Cc1ccccc1	C=CC(=O)[CH-]CC(=O)Cc1ccccc1	242
C=CC(=O)C[CH]C(=O)Cc1ccccc1	C=CC(=O)C[CH-]C(=O)Cc1ccccc1	205
C=CC(=O)CCC(=O)[CH]c1ccccc1	C=CC(=O)CCC(=O)[CH-]c1ccccc1	225
C=CC(=O)[CH]CC=O	C=CC(=O)[CH-]CC=O	231
C=CC(=O)C[CH]C=O	C=CC(=O)C[CH-]C=O	224